Vibrations, calculated (gas phase, harmonic)

CN[C@H]1CC[C@@](Cl)(C[C@]23CCCC[C@]2([Si](C)(C)C)NCC3)O1, C17H33ClN2OSi:

Frequencies (harmonic, cm-1): 34, 53, 58, 69, 94, 120, 133, 139, 162, 182, 190, 197, 202, 207, 213, 225, 232, 241, 242, 248, 251, 266, 276, 312, 321, 345, 353, 366, 370, 388, 410, 441, 447, 488, 508, 531, 570, 598, 610, 623, 652, 682, 686, 691, 711, 721, 759, 768, 776, 783, 804, 811, 844, 850, 853, 859, 868, 872, 874, 885, 896, 935, 940, 947, 956, 985, 986, 1013, 1026, 1055, 1070, 1078, 1087, 1091, 1105, 1120, 1138, 1144, 1160, 1175, 1178, 1184, 1187, 1207, 1232, 1242, 1249, 1262, 1269, 1285, 1286, 1289, 1297, 1300, 1312, 1334, 1346, 1350, 1358, 1365, 1371, 1372, 1377, 1388, 1389, 1396, 1412, 1460, 1460, 1462, 1463, 1473, 1474, 1475, 1479, 1483, 1484, 1497, 1501, 1504, 1505, 1514, 1518, 1524, 1527, 1535, 2986, 2993, 3022, 3023, 3026, 3034, 3038, 3040, 3051, 3052, 3067, 3073, 3079, 3082, 3084, 3085, 3090, 3092, 3097, 3098, 3099, 3102, 3114, 3121, 3122, 3122, 3130, 3136, 3142, 3150, 3152, 3526, 3534
Zero-point energy: 1283.0 kJ/mol
Entropy at 298.15 K (vibrations below 60 cm^-1 counted as 60): 665.9 J/(mol K)
Rotational constants (GHz): 0.416, 0.170, 0.144

CN[C@H]1CC[C@@](Cl)(C[C@@]23CCCC[C@]2([Si](C)(C)C)NCC3)O1, C17H33ClN2OSi:

Frequencies (harmonic, cm-1): 21, 37, 49, 66, 90, 105, 119, 132, 138, 148, 154, 164, 173, 187, 193, 204, 206, 222, 227, 232, 237, 257, 264, 276, 290, 324, 348, 355, 379, 391, 399, 418, 450, 467, 497, 563, 578, 589, 614, 644, 656, 682, 687, 688, 690, 741, 745, 751, 766, 773, 787, 810, 832, 849, 854, 858, 863, 875, 883, 898, 910, 921, 955, 965, 966, 992, 993, 1017, 1039, 1046, 1055, 1060, 1077, 1088, 1104, 1134, 1144, 1155, 1163, 1176, 1184, 1188, 1202, 1207, 1223, 1227, 1254, 1272, 1277, 1285, 1286, 1295, 1303, 1307, 1311, 1338, 1341, 1344, 1360, 1363, 1371, 1377, 1388, 1392, 1408, 1418, 1428, 1456, 1459, 1460, 1463, 1469, 1471, 1476, 1478, 1483, 1486, 1487, 1495, 1496, 1504, 1507, 1508, 1517, 1537, 1538, 3008, 3011, 3012, 3022, 3024, 3027, 3029, 3032, 3037, 3040, 3048, 3053, 3054, 3074, 3076, 3085, 3090, 3090, 3090, 3098, 3098, 3099, 3100, 3105, 3112, 3115, 3119, 3127, 3131, 3140, 3148, 3551, 3555
Zero-point energy: 1279.4 kJ/mol
Entropy at 298.15 K (vibrations below 60 cm^-1 counted as 60): 684.3 J/(mol K)
Rotational constants (GHz): 0.356, 0.188, 0.161

Clc1ccc([C@H](Br)Cc2cccs2)cc1, C12H10BrClS:

Frequencies (harmonic, cm-1): 19, 29, 39, 74, 78, 132, 162, 165, 238, 300, 312, 333, 389, 414, 453, 510, 538, 572, 591, 637, 652, 680, 709, 723, 750, 769, 806, 839, 841, 848, 871, 916, 957, 966, 982, 1034, 1042, 1063, 1096, 1120, 1121, 1143, 1197, 1198, 1212, 1235, 1279, 1310, 1326, 1333, 1370, 1397, 1440, 1480, 1483, 1531, 1579, 1622, 1646, 3058, 3104, 3120, 3181, 3183, 3207, 3212, 3214, 3225, 3255
Zero-point energy: 486.3 kJ/mol
Entropy at 298.15 K (vibrations below 60 cm^-1 counted as 60): 508.2 J/(mol K)
Rotational constants (GHz): 0.365, 0.287, 0.176

c1cc2c(cn1)CCCC2, C9H11N:

Frequencies (harmonic, cm-1): 97, 147, 261, 306, 340, 421, 433, 453, 523, 588, 611, 733, 756, 818, 834, 843, 883, 922, 952, 963, 993, 1006, 1071, 1091, 1108, 1160, 1178, 1201, 1216, 1239, 1274, 1279, 1286, 1324, 1372, 1381, 1383, 1393, 1448, 1479, 1486, 1498, 1507, 1528, 1613, 1643, 3021, 3023, 3027, 3033, 3075, 3076, 3088, 3090, 3146, 3169, 3186
Zero-point energy: 478.4 kJ/mol
Entropy at 298.15 K (vibrations below 60 cm^-1 counted as 60): 362.7 J/(mol K)
Rotational constants (GHz): 2.861, 1.141, 0.844

C=C(CO/C=C/C(C)C)SC, C9H16OS:

Frequencies (harmonic, cm-1): 23, 39, 52, 73, 95, 123, 154, 191, 223, 231, 244, 274, 293, 350, 370, 411, 446, 477, 483, 608, 720, 731, 768, 825, 880, 929, 945, 959, 968, 972, 974, 976, 991, 1024, 1050, 1140, 1160, 1191, 1210, 1231, 1271, 1295, 1344, 1348, 1356, 1395, 1400, 1413, 1419, 1432, 1478, 1491, 1493, 1496, 1504, 1508, 1516, 1672, 1706, 3005, 3026, 3026, 3030, 3041, 3051, 3097, 3103, 3116, 3118, 3144, 3148, 3159, 3166, 3191, 3258
Zero-point energy: 610.2 kJ/mol
Entropy at 298.15 K (vibrations below 60 cm^-1 counted as 60): 498.6 J/(mol K)
Rotational constants (GHz): 1.820, 0.339, 0.313